# Computed conformers (isolated molecules, atoms numbered as in the SMILES, hydrogens last, from a machine-learned potential, ±0.4 kJ/mol)

## COC(=O)[C@@]12C[C@@H](Cl)[C@H]1C[C@H]2C#CC(=O)Cl

{"conformer": "1", "shape": "C1-O2-C3-O4 1°; O2-C3-C5-C6 47°", "delta_e_kj_per_mol": 0.00}
{"conformer": "2", "shape": "C1-O2-C3-O4 0°; O2-C3-C5-C6 48°", "delta_e_kj_per_mol": 0.88}
{"conformer": "3", "shape": "C1-O2-C3-O4 0°; O2-C3-C5-C6 -138°", "delta_e_kj_per_mol": 2.74}
{"conformer": "4", "shape": "C1-O2-C3-O4 1°; O2-C3-C5-C6 -138°", "delta_e_kj_per_mol": 4.27}

## COC(=O)[C@@]12C[C@@H](N)CC[C@@H]1OCN2

{"conformer": "1", "shape": "C1-O2-C3-O4 3°; O2-C3-C5-C6 31°; C6-C7-N8-H21 -178°; C3 on C5 axial; N14 on C5 equatorial; N8 on C7 axial; O12 on C11 axial", "delta_e_kj_per_mol": 0.00}
{"conformer": "2", "shape": "C1-O2-C3-O4 -1°; O2-C3-C5-C6 115°; C6-C7-N8-H21 66°; C3 on C5 equatorial; N14 on C5 axial; N8 on C7 equatorial; O12 on C11 equatorial", "delta_e_kj_per_mol": 4.38}
{"conformer": "3", "shape": "C1-O2-C3-O4 2°; O2-C3-C5-C6 91°; C6-C7-N8-H21 67°; C3 on C5 axial; N14 on C5 equatorial; N8 on C7 axial; O12 on C11 axial; hydrogen bond N8-H···O4 2.17 Å", "delta_e_kj_per_mol": 5.27}
{"conformer": "4", "shape": "C1-O2-C3-O4 -1°; O2-C3-C5-C6 121°; C6-C7-N8-H21 62°; C3 on C5 equatorial; N14 on C5 axial; N8 on C7 equatorial; O12 on C11 equatorial", "delta_e_kj_per_mol": 7.55}
{"conformer": "5", "shape": "C1-O2-C3-O4 0°; O2-C3-C5-C6 -62°; C6-C7-N8-H21 -178°; C3 on C5 equatorial; N14 on C5 axial; N8 on C7 equatorial; O12 on C11 equatorial", "delta_e_kj_per_mol": 8.26}

## COC(=O)[C@@]12C[C@H](N)CC[C@@H]1OCN2

{"conformer": "1", "shape": "C1-O2-C3-O4 0°; O2-C3-C5-C6 -38°; C6-C7-N8-H21 62°; C3 on C5 axial; N14 on C5 equatorial; N8 on C7 equatorial; O12 on C11 axial", "delta_e_kj_per_mol": 0.00}
{"conformer": "2", "shape": "C1-O2-C3-O4 1°; O2-C3-C5-C6 162°; C6-C7-N8-H21 63°; C3 on C5 axial; N14 on C5 equatorial; N8 on C7 equatorial; O12 on C11 axial", "delta_e_kj_per_mol": 1.00}
{"conformer": "3", "shape": "C1-O2-C3-O4 0°; O2-C3-C5-C6 161°; C6-C7-N8-H21 -57°; C3 on C5 axial; N14 on C5 equatorial; N8 on C7 equatorial; O12 on C11 axial", "delta_e_kj_per_mol": 1.66}
{"conformer": "4", "shape": "C1-O2-C3-O4 0°; O2-C3-C5-C6 154°; C6-C7-N8-H21 177°; C3 on C5 axial; N14 on C5 equatorial; N8 on C7 equatorial; O12 on C11 axial", "delta_e_kj_per_mol": 2.69}
{"conformer": "5", "shape": "C1-O2-C3-O4 -2°; O2-C3-C5-C6 61°; C6-C7-N8-H21 -179°; C3 on C5 axial; N14 on C5 equatorial; N8 on C7 equatorial; O12 on C11 axial", "delta_e_kj_per_mol": 9.54}

## COC(=O)[C@@]12C[C@@H](NC(=O)CCN)CC[C@H]1CCO2

{"conformer": "1", "shape": "C1-O2-C3-O4 -1°; O2-C3-C5-C6 -157°; C6-C7-N8-C9 -163°; C7-N8-C9-O10 -6°; N8-C9-C11-C12 34°; C3 on C5 axial; O19 on C5 equatorial; N8 on C7 axial; C17 on C16 equatorial; hydrogen bond N8-H···O4 1.98 Å", "delta_e_kj_per_mol": 0.00}
{"conformer": "2", "shape": "C1-O2-C3-O4 1°; O2-C3-C5-C6 114°; C6-C7-N8-C9 -97°; C7-N8-C9-O10 -5°; N8-C9-C11-C12 174°; C3 on C5 axial; O19 on C5 equatorial; N8 on C7 axial; C17 on C16 equatorial; hydrogen bond N8-H···O4 1.99 Å", "delta_e_kj_per_mol": 1.68}
{"conformer": "3", "shape": "C1-O2-C3-O4 -1°; O2-C3-C5-C6 60°; C6-C7-N8-C9 -78°; C7-N8-C9-O10 0°; N8-C9-C11-C12 -151°; C3 on C5 axial; O19 on C5 equatorial; N8 on C7 axial; C17 on C16 equatorial", "delta_e_kj_per_mol": 3.87}
{"conformer": "4", "shape": "C1-O2-C3-O4 0°; O2-C3-C5-C6 134°; C6-C7-N8-C9 -145°; C7-N8-C9-O10 4°; N8-C9-C11-C12 172°; C3 on C5 axial; O19 on C5 equatorial; N8 on C7 axial; C17 on C16 equatorial; hydrogen bond N8-H···O4 1.90 Å", "delta_e_kj_per_mol": 9.21}
{"conformer": "5", "shape": "C1-O2-C3-O4 1°; O2-C3-C5-C6 169°; C6-C7-N8-C9 -149°; C7-N8-C9-O10 6°; N8-C9-C11-C12 171°", "delta_e_kj_per_mol": 14.44}

## COC(=O)[C@@]12C[C@H](NC(=O)CCN)CC[C@@H]1CCO2

{"conformer": "1", "shape": "C1-O2-C3-O4 0°; O2-C3-C5-C6 -57°; C6-C7-N8-C9 158°; C7-N8-C9-O10 -2°; N8-C9-C11-C12 122°; C3 on C5 equatorial; O19 on C5 axial; N8 on C7 axial; C17 on C16 equatorial; hydrogen bond N8-H···O19 2.12 Å", "delta_e_kj_per_mol": 0.00}
{"conformer": "2", "shape": "C1-O2-C3-O4 0°; O2-C3-C5-C6 122°; C6-C7-N8-C9 161°; C7-N8-C9-O10 -3°; N8-C9-C11-C12 174°; C3 on C5 equatorial; O19 on C5 axial; N8 on C7 axial; C17 on C16 equatorial; hydrogen bond N8-H···O19 2.13 Å", "delta_e_kj_per_mol": 3.34}
{"conformer": "3", "shape": "C1-O2-C3-O4 1°; O2-C3-C5-C6 102°; C6-C7-N8-C9 148°; C7-N8-C9-O10 -6°; N8-C9-C11-C12 165°; hydrogen bond N8-H···O19 2.27 Å", "delta_e_kj_per_mol": 9.56}
{"conformer": "4", "shape": "C1-O2-C3-O4 0°; O2-C3-C5-C6 60°; C6-C7-N8-C9 81°; C7-N8-C9-O10 1°; N8-C9-C11-C12 157°; C3 on C5 axial; O19 on C5 equatorial; N8 on C7 equatorial; C17 on C16 axial", "delta_e_kj_per_mol": 14.72}
{"conformer": "5", "shape": "C1-O2-C3-O4 0°; O2-C3-C5-C6 104°; C6-C7-N8-C9 153°; C7-N8-C9-O10 -8°; N8-C9-C11-C12 150°; hydrogen bond N8-H···O19 2.26 Å", "delta_e_kj_per_mol": 17.54}

## COC(=O)[C@@]12C[C@@H](O)[C@H](C(=O)O)[C@H](S(N)(=O)=O)[C@H]1C[C@H](Cl)C[C@@H]2N

{"conformer": "1", "shape": "C1-O2-C3-O4 -4°; O2-C3-C5-C6 -131°; C6-C7-O8-H31 -43°; C7-C9-C10-O11 -46°; C9-C10-O12-H33 177°; C3 on C5 axial; C23 on C5 equatorial; O8 on C7 axial; C10 on C9 axial; S14 on C13 equatorial; C19 on C18 equatorial; C3 on C5 axial; C6 on C5 equatorial; C13 on C18 equatorial; Cl21 on C20 axial; N24 on C23 axial", "delta_e_kj_per_mol": 0.00}
{"conformer": "2", "shape": "C1-O2-C3-O4 5°; O2-C3-C5-C6 62°; C6-C7-O8-H31 -168°; C7-C9-C10-O11 3°; C9-C10-O12-H33 180°; hydrogen bond O8-H···O11 2.29 Å", "delta_e_kj_per_mol": 7.33}
{"conformer": "3", "shape": "C1-O2-C3-O4 -7°; O2-C3-C5-C6 -114°; C6-C7-O8-H31 -167°; C7-C9-C10-O11 54°; C9-C10-O12-H33 178°; C3 on C5 axial; C23 on C5 equatorial; O8 on C7 axial; C10 on C9 axial; S14 on C13 equatorial; C19 on C18 equatorial; C3 on C5 axial; C6 on C5 equatorial; C13 on C18 equatorial; Cl21 on C20 axial; N24 on C23 axial", "delta_e_kj_per_mol": 11.95}
{"conformer": "4", "shape": "C1-O2-C3-O4 5°; O2-C3-C5-C6 62°; C6-C7-O8-H31 -168°; C7-C9-C10-O11 174°; C9-C10-O12-H33 180°", "delta_e_kj_per_mol": 17.05}
{"conformer": "5", "shape": "C1-O2-C3-O4 -3°; O2-C3-C5-C6 -118°; C6-C7-O8-H31 -166°; C7-C9-C10-O11 -1°; C9-C10-O12-H33 178°; hydrogen bond O8-H···O11 2.29 Å", "delta_e_kj_per_mol": 17.61}